Calculated bonds broken and formed (gas phase, 298.15 K, bond dissociation enthalpies in kcal/mol, from a machine-learned potential, ±0.6 kcal/mol)

CC(=O)OCCc1ccccc1 + water, O → OOCCc1ccccc1 + acetaldehyde, CC=O: ΔH 85.5 kcal/mol
  broken: O-C in CC(=O)OCCc1ccccc1 100.1, O-H in water, O 118.6
  formed: O-O in OOCCc1ccccc1 44.1, C-H in acetaldehyde, CC=O 89.1

O=C(NCO)c1cccc([N+](=O)[O-])c1 + hydrogen fluoride, F → O=[N+]([O-])c1cccc(F)c1 + O=CNCO: ΔH 17.7 kcal/mol
  broken: C-C in O=C(NCO)c1cccc([N+](=O)[O-])c1 102.6, F-H in hydrogen fluoride, F 136.3
  formed: C-F in O=[N+]([O-])c1cccc(F)c1 126.0, C-H in O=CNCO 95.2

CN(C)c1cc(O)oc1-c1ccccc1 + ammonia, N → CN(C)N + Oc1ccc(-c2ccccc2)o1: ΔH 24.6 kcal/mol
  broken: N-C in CN(C)c1cc(O)oc1-c1ccccc1 99.2, N-H in ammonia, N 107.2
  formed: N-N in CN(C)N 62.4, C-H in Oc1ccc(-c2ccccc2)o1 119.4